Bonds broken and formed (computed, gas phase, 298.15 K, bond dissociation enthalpies in kJ/mol, ±1.8 kJ/mol):

CC(=S)C(F)(F)F + hydrogen ([H][H]) → FC(F)(F)C=S + methane (C)
Broken: C-C in CC(=S)C(F)(F)F 370.6, H-H in hydrogen ([H][H]) 435.4
Formed: C-H in FC(F)(F)C=S 394.7, C-H in methane (C) 438.0
ΔH = 806.0 - 832.7 = -26.7 kJ/mol